## Proton affinities of CC(C(=O)O)C(F)F (computed, isolated molecules, 298.15 K, from a machine-learned potential, ±1.9 kJ/mol)

ion formed,atom,proton affinity (kJ/mol)
CC(C(O)=[OH+])C(F)F,O,793.5
CC(C(=O)[OH2+])C(F)F,O,720.0